## Calculated bond dissociation enthalpies of CC(=O)NC1CC(Cc2ccccc2)C(=O)O1 (isolated molecules, 298.15 K, machine-learned potential, ±3 kJ/mol)

| bond | radicals formed | bond dissociation enthalpy (kJ/mol) |
| --- | --- | --- |
| C-C | methyl radical, [CH3] + O=[C]NC1CC(Cc2ccccc2)C(=O)O1 | 374.1 |
| C-N | acetyl radical, C[C]=O + [NH]C1CC(Cc2ccccc2)C(=O)O1 | 402.4 |
| C-N | CC([NH])=O + O=C1O[CH]CC1Cc1ccccc1 | 407.7 |
| C-C | CC(=O)NC1C[CH]C(=O)O1 + benzyl radical, [CH2]c1ccccc1 | 310.2 |
| C-C | [CH2]C1CC(NC(C)=O)OC1=O + phenyl radical, [c]1ccccc1 | 438.0 |
| C-H | [CH2]C(=O)NC1CC(Cc2ccccc2)C(=O)O1 + hydrogen atom, [H] | 412.1 |
| N-H | CC(=O)[N]C1CC(Cc2ccccc2)C(=O)O1 + hydrogen atom, [H] | 457.2 |
| C-H | CC(=O)N[C]1CC(Cc2ccccc2)C(=O)O1 + hydrogen atom, [H] | 395.5 |
| C-H | CC(=O)NC1[CH]C(Cc2ccccc2)C(=O)O1 + hydrogen atom, [H] | 403.4 |
| C-H | CC(=O)NC1C[C](Cc2ccccc2)C(=O)O1 + hydrogen atom, [H] | 384.0 |
| C-H | CC(=O)NC1CC([CH]c2ccccc2)C(=O)O1 + hydrogen atom, [H] | 382.0 |
| C-H | CC(=O)NC1CC(Cc2[c]cccc2)C(=O)O1 + hydrogen atom, [H] | 469.6 |
| C-H | CC(=O)NC1CC(Cc2c[c]ccc2)C(=O)O1 + hydrogen atom, [H] | 471.0 |
| C-H | CC(=O)NC1CC(Cc2cc[c]cc2)C(=O)O1 + hydrogen atom, [H] | 465.2 |